Vibrations (computed, isolated molecules, harmonic):

C=C[C@H](SC#N)[Si](C)(C)C, C7H13NSSi:

Harmonic vibrations (cm^-1): 21, 43, 62, 90, 134, 140, 149, 157, 162, 182, 200, 215, 262, 270, 318, 374, 397, 452, 598, 641, 670, 682, 696, 705, 716, 760, 786, 808, 868, 870, 881, 936, 959, 1011, 1125, 1140, 1247, 1293, 1295, 1302, 1323, 1455, 1456, 1458, 1458, 1468, 1469, 1476, 1677, 2201, 3029, 3030, 3031, 3052, 3111, 3112, 3113, 3116, 3117, 3122, 3147, 3156, 3245
Zero-point energy: 4.925 eV
Entropy at 298.15 K (vibrations below 60 cm^-1 counted as 60): 504.8 J/(mol K)
Rotational constants (GHz): 1.423, 0.665, 0.545

C=C[C@H](SC#N)c1cccs1, C8H7NS2:

Harmonic vibrations (cm^-1): 24, 48, 76, 80, 147, 152, 254, 291, 344, 382, 398, 448, 514, 571, 587, 658, 690, 714, 719, 766, 779, 851, 874, 920, 951, 956, 1000, 1063, 1101, 1149, 1192, 1213, 1248, 1305, 1326, 1399, 1462, 1477, 1576, 1687, 2200, 3095, 3151, 3169, 3212, 3230, 3248, 3258
Zero-point energy: 3.469 eV
Entropy at 298.15 K (vibrations below 60 cm^-1 counted as 60): 444.9 J/(mol K)
Rotational constants (GHz): 1.787, 0.510, 0.472

C=C[C@H]([SiH3])SC#N, C4H7NSSi:

Harmonic vibrations (cm^-1): 43, 63, 109, 122, 186, 231, 275, 376, 396, 449, 556, 621, 627, 695, 768, 830, 931, 944, 953, 961, 965, 1009, 1133, 1148, 1245, 1324, 1457, 1678, 2203, 2263, 2273, 2282, 3067, 3149, 3160, 3247
Zero-point energy: 2.588 eV
Entropy at 298.15 K (vibrations below 60 cm^-1 counted as 60): 402.4 J/(mol K)
Rotational constants (GHz): 2.581, 1.297, 0.913

C#C[C@H](C=C)S/C=C/C, C8H10S:

Harmonic vibrations (cm^-1): 43, 56, 86, 125, 149, 186, 204, 256, 272, 334, 387, 416, 481, 577, 631, 644, 656, 756, 786, 830, 916, 948, 959, 982, 989, 1015, 1066, 1118, 1123, 1204, 1272, 1315, 1322, 1332, 1416, 1445, 1488, 1496, 1674, 1684, 2174, 3034, 3055, 3096, 3123, 3152, 3153, 3159, 3175, 3248, 3462
Zero-point energy: 4.121 eV
Entropy at 298.15 K (vibrations below 60 cm^-1 counted as 60): 434.4 J/(mol K)
Rotational constants (GHz): 1.769, 0.859, 0.830

C#C[C@H](C=C)S/C=C\C, C8H10S:

Harmonic vibrations (cm^-1): 29, 62, 85, 121, 146, 156, 201, 247, 299, 378, 415, 474, 557, 576, 632, 649, 656, 692, 749, 808, 917, 946, 950, 960, 988, 1012, 1061, 1095, 1123, 1208, 1244, 1313, 1332, 1369, 1420, 1445, 1493, 1494, 1669, 1686, 2172, 3033, 3056, 3096, 3120, 3154, 3156, 3176, 3178, 3249, 3461
Zero-point energy: 4.123 eV
Entropy at 298.15 K (vibrations below 60 cm^-1 counted as 60): 433.0 J/(mol K)
Rotational constants (GHz): 2.153, 0.854, 0.784

C#C[C@H](C=C)S/C=C/Cl, C7H7ClS:

Harmonic vibrations (cm^-1): 38, 51, 90, 120, 148, 183, 248, 260, 327, 360, 387, 479, 577, 630, 651, 660, 762, 798, 830, 861, 916, 940, 953, 990, 1015, 1122, 1202, 1216, 1300, 1316, 1333, 1445, 1616, 1684, 2175, 3056, 3155, 3176, 3178, 3223, 3251, 3463
Zero-point energy: 3.111 eV
Entropy at 298.15 K (vibrations below 60 cm^-1 counted as 60): 431.6 J/(mol K)
Rotational constants (GHz): 1.667, 0.622, 0.600